# Conformers, calculated (gas phase, atoms numbered as in the SMILES, hydrogens last, from a machine-learned potential, ±0.4 kJ/mol)

## C=C[C@@H]1CC[C@H](O)CC1

| conformer | shape | relative energy (kJ/mol) |
| --- | --- | --- |
| 1 | C1-C2-C3-C4 -119°; C5-C6-O7-H19 -179°; C2 on C3 equatorial; O7 on C6 axial | 0.0 |
| 2 | C1-C2-C3-C4 120°; C5-C6-O7-H19 58°; C2 on C3 equatorial; O7 on C6 axial | 1.9 |
| 3 | C1-C2-C3-C4 -116°; C5-C6-O7-H19 -172° | 25.0 |
| 4 | C1-C2-C3-C4 -116°; C5-C6-O7-H19 -176° | 25.8 |
| 5 | C1-C2-C3-C4 -1°; C5-C6-O7-H19 65° | 26.1 |

## CC(=O)[C@@H]1CC[C@H](C=O)CC1

| conformer | shape | relative energy (kJ/mol) |
| --- | --- | --- |
| 1 | C1-C2-C4-C5 175°; C6-C7-C8-O9 -125°; C2 on C4 axial; C8 on C7 equatorial | 0.0 |
| 2 | C1-C2-C4-C5 -58°; C6-C7-C8-O9 7°; C2 on C4 equatorial; C8 on C7 axial | 0.1 |
| 3 | C1-C2-C4-C5 42°; C6-C7-C8-O9 5°; C2 on C4 equatorial; C8 on C7 axial | 2.6 |
| 4 | C1-C2-C4-C5 -84°; C6-C7-C8-O9 -136°; C2 on C4 equatorial; C8 on C7 axial | 2.8 |
| 5 | C1-C2-C4-C5 -78°; C6-C7-C8-O9 120°; C2 on C4 axial; C8 on C7 equatorial | 4.6 |

## CC(=O)[C@@H]1CC[C@H](N(C)C)CC1

| conformer | shape | relative energy (kJ/mol) |
| --- | --- | --- |
| 1 | C1-C2-C4-C5 -86°; C6-C7-N8-C9 -54°; C2 on C4 equatorial; N8 on C7 axial | 0.0 |
| 2 | C1-C2-C4-C5 -174°; C6-C7-N8-C9 47° | 0.2 |
| 3 | C1-C2-C4-C5 -152°; C6-C7-N8-C9 -52° | 1.6 |
| 4 | C1-C2-C4-C5 -172°; C6-C7-N8-C9 180° | 2.9 |
| 5 | C1-C2-C4-C5 44°; C6-C7-N8-C9 -53°; C2 on C4 equatorial; N8 on C7 axial | 3.4 |

## CC(=O)[C@@H]1CC[C@@H](N(C)C)CC1

| conformer | shape | relative energy (kJ/mol) |
| --- | --- | --- |
| 1 | C1-C2-C4-C5 -85°; C6-C7-N8-C9 -59°; C2 on C4 equatorial; N8 on C7 equatorial | 0.0 |
| 2 | C1-C2-C4-C5 -71°; C6-C7-N8-C9 -161°; C2 on C4 equatorial; N8 on C7 equatorial | 0.8 |
| 3 | C1-C2-C4-C5 44°; C6-C7-N8-C9 -162°; C2 on C4 equatorial; N8 on C7 equatorial | 3.3 |
| 4 | C1-C2-C4-C5 -71°; C6-C7-N8-C9 -48° | 20.4 |
| 5 | C1-C2-C4-C5 -168°; C6-C7-N8-C9 52° | 21.5 |

## CC(=O)N[C@@H]1CC[C@@H](C(C)=O)CC1

| conformer | shape | relative energy (kJ/mol) |
| --- | --- | --- |
| 1 | C1-C2-N4-C5 -178°; C2-N4-C5-C6 -159°; C7-C8-C9-C10 -178°; N4 on C5 equatorial; C9 on C8 equatorial | 0.0 |
| 2 | C1-C2-N4-C5 -179°; C2-N4-C5-C6 -157°; C7-C8-C9-C10 -87°; N4 on C5 equatorial; C9 on C8 equatorial | 1.4 |
| 3 | C1-C2-N4-C5 180°; C2-N4-C5-C6 -82°; C7-C8-C9-C10 41°; N4 on C5 equatorial; C9 on C8 equatorial | 2.9 |
| 4 | C1-C2-N4-C5 -178°; C2-N4-C5-C6 63°; C7-C8-C9-C10 -154°; N4 on C5 equatorial; C9 on C8 equatorial | 5.4 |
| 5 | C1-C2-N4-C5 12°; C2-N4-C5-C6 -152°; C7-C8-C9-C10 -153°; N4 on C5 equatorial; C9 on C8 equatorial | 10.8 |

## CC(=O)N[C@@H]1CC[C@@H](CN)CC1

| conformer | shape | relative energy (kJ/mol) |
| --- | --- | --- |
| 1 | C1-C2-N4-C5 -177°; C2-N4-C5-C6 -79°; C7-C8-C9-N10 -174°; C8-C9-N10-H25 -175°; N4 on C5 axial; C9 on C8 axial | 0.0 |
| 2 | C1-C2-N4-C5 -178°; C2-N4-C5-C6 -160°; C7-C8-C9-N10 -175°; C8-C9-N10-H25 -74°; N4 on C5 axial; C9 on C8 axial | 2.6 |
| 3 | C1-C2-N4-C5 -12°; C2-N4-C5-C6 -87°; C7-C8-C9-N10 63°; C8-C9-N10-H25 78°; N4 on C5 equatorial; C9 on C8 equatorial | 3.1 |
| 4 | C1-C2-N4-C5 -177°; C2-N4-C5-C6 -159°; C7-C8-C9-N10 -169°; C8-C9-N10-H25 -173° | 15.5 |
| 5 | C1-C2-N4-C5 4°; C2-N4-C5-C6 -163°; C7-C8-C9-N10 -60°; C8-C9-N10-H25 -167°; N4 on C5 axial; C9 on C8 axial | 16.2 |